Enthalpies of homolysis (calculated, gas phase, 298.15 K, ±1.9 kJ/mol)

CC(C)C(C)CBr

bond: radicals formed | enthalpy of homolysis (kJ/mol)
- C-H: [CH2]C(CBr)C(C)C + [H] | 425.9
- C-H: [CH2]C(C)C(C)CBr + [H] | 425.6
- C-H: CC(C)C(C)[CH]Br + [H] | 413.0
- C-H: C[C](C)C(C)CBr + [H] | 404.6
- C-H: C[C](CBr)C(C)C + [H] | 386.1
- C-C: C[CH]C(C)C + [CH2]Br | 368.8
- C-C: [CH3] + C[CH]C(C)CBr | 365.9
- C-C: CC(C)[CH]CBr + [CH3] | 354.7
- C-C: C[CH]C + C[CH]CBr | 344.0
- C-Br: [CH2]C(C)C(C)C + [Br] | 300.2

CC(C)C(C)CC#N

- C-C: [CH2]C(C)C(C)C + [C]#N | 510.2
- C-H: [CH2]C(CC#N)C(C)C + [H] | 425.8
- C-H: [CH2]C(C)C(C)CC#N + [H] | 424.6
- C-H: C[C](CC#N)C(C)C + [H] | 409.3
- C-H: C[C](C)C(C)CC#N + [H] | 405.9
- C-H: CC(C)C(C)[CH]C#N + [H] | 389.5
- C-C: CC(C)[CH]CC#N + [CH3] | 373.6
- C-C: [CH3] + C[CH]C(C)CC#N | 366.7
- C-C: C[CH]C + C[CH]CC#N | 363.6
- C-C: C[CH]C(C)C + [CH2]C#N | 342.8

CC(C)C(C)CC1CC1

- C-H: CC(C)C(C)CC1[CH]C1 + [H] | 454.4
- C-H: CC(C)C(C)C[C]1CC1 + [H] | 441.2
- C-H: [CH2]C(C)C(C)CC1CC1 + [H] | 423.2
- C-H: [CH2]C(CC1CC1)C(C)C + [H] | 422.1
- C-C: [CH2]C(C)C(C)C + [CH]1CC1 | 408.4
- C-H: C[C](CC1CC1)C(C)C + [H] | 404.7
- C-H: CC(C)C(C)[CH]C1CC1 + [H] | 402.3
- C-H: C[C](C)C(C)CC1CC1 + [H] | 400.9
- C-C: CC(C)[CH]CC1CC1 + [CH3] | 365.6
- C-C: [CH3] + C[CH]C(C)CC1CC1 | 362.9
- C-C: C[CH]C + C[CH]CC1CC1 | 353.2
- C-C: C[CH]C(C)C + [CH2]C1CC1 | 349.5

CC(C)C(C)CF

- C-F: [CH2]C(C)C(C)C + [F] | 472.2
- C-H: [CH2]C(CF)C(C)C + [H] | 424.0
- C-H: [CH2]C(C)C(C)CF + [H] | 423.4
- C-H: CC(C)C(C)[CH]F + [H] | 415.4
- C-H: C[C](CF)C(C)C + [H] | 405.1
- C-H: C[C](C)C(C)CF + [H] | 402.9
- C-C: C[CH]C(C)C + [CH2]F | 374.6
- C-C: CC(C)[CH]CF + [CH3] | 369.1
- C-C: [CH3] + C[CH]C(C)CF | 364.9
- C-C: C[CH]C + C[CH]CF | 357.5